Reaction energies, calculated (gas phase, 298.15 K, ±4 kJ/mol):

{"reaction": "NC(=O)c1cocc1-c1ccccc1 + O[N+](=O)[O-] = NC(=O)c1cocc1-c1cccc([N+](=O)[O-])c1 + O", "reaction_enthalpy_kj_per_mol": -123}
{"reaction": "NC(=O)c1cocc1-c1ccccc1 + ClCl = NC(=O)c1coc(Cl)c1-c1ccccc1 + Cl", "reaction_enthalpy_kj_per_mol": -112}
{"reaction": "NC(=O)c1cocc1-c1ccccc1 + O = N + O=C(O)c1cocc1-c1ccccc1", "reaction_enthalpy_kj_per_mol": 7}
{"reaction": "NC(=O)c1cocc1-c1ccccc1 + O[N+](=O)[O-] = NC(=O)c1c(-c2ccccc2)coc1[N+](=O)[O-] + O", "reaction_enthalpy_kj_per_mol": -90}